## Bond lengths and angles of CCO[C@@H]1OC[C@H](OC)[C@H]1F, calculated (gas phase, atoms numbered as in the SMILES, hydrogens last)

{"bond": "C1-C2", "length_angstrom": 1.508}
{"bond": "C2-O3", "length_angstrom": 1.424}
{"bond": "O3-C4", "length_angstrom": 1.396}
{"bond": "C4-O5", "length_angstrom": 1.407}
{"bond": "O5-C6", "length_angstrom": 1.424}
{"bond": "C6-C7", "length_angstrom": 1.527}
{"bond": "C7-O8", "length_angstrom": 1.403}
{"bond": "O8-C9", "length_angstrom": 1.413}
{"bond": "C7-C10", "length_angstrom": 1.535}
{"bond": "C10-F11", "length_angstrom": 1.387}
{"bond": "C10-C4", "length_angstrom": 1.523}
{"bond": "C1-H12", "length_angstrom": 1.089}
{"bond": "C1-H13", "length_angstrom": 1.088}
{"bond": "C1-H14", "length_angstrom": 1.088}
{"bond": "C2-H15", "length_angstrom": 1.095}
{"bond": "C2-H16", "length_angstrom": 1.091}
{"bond": "C4-H17", "length_angstrom": 1.092}
{"bond": "C6-H18", "length_angstrom": 1.085}
{"bond": "C6-H19", "length_angstrom": 1.092}
{"bond": "C7-H20", "length_angstrom": 1.095}
{"bond": "C9-H21", "length_angstrom": 1.093}
{"bond": "C9-H22", "length_angstrom": 1.093}
{"bond": "C9-H23", "length_angstrom": 1.086}
{"bond": "C10-H24", "length_angstrom": 1.087}

{"angle": "C1-C2-O3", "value_degrees": 107.9}
{"angle": "C2-O3-C4", "value_degrees": 112.8}
{"angle": "O3-C4-O5", "value_degrees": 112.5}
{"angle": "O3-C4-C10", "value_degrees": 106.6}
{"angle": "O5-C4-C10", "value_degrees": 105.5}
{"angle": "C4-O5-C6", "value_degrees": 106.1}
{"angle": "O5-C6-C7", "value_degrees": 105.0}
{"angle": "C6-C7-O8", "value_degrees": 109.1}
{"angle": "C6-C7-C10", "value_degrees": 103.5}
{"angle": "O8-C7-C10", "value_degrees": 114.6}
{"angle": "C7-O8-C9", "value_degrees": 112.2}
{"angle": "C7-C10-F11", "value_degrees": 110.3}
{"angle": "C7-C10-C4", "value_degrees": 104.1}
{"angle": "F11-C10-C4", "value_degrees": 109.5}